# Geometry, calculated (gas phase, Å, at the energy minimum)

## CS(=O)(=O)COCOCCCO, C6H14O5S

Rotational constants (GHz): 1.106, 0.620, 0.460

26
CS(=O)(=O)COCOCCCO
C 0.7608 -1.1160 -2.2482
S -0.8188 -0.3453 -2.1259
O -0.6422 0.9133 -1.4422
O -1.4677 -0.3717 -3.4026
C -1.7494 -1.4469 -1.0480
O -1.1509 -1.6146 0.1938
C -1.6003 -0.6718 1.1827
O -0.7072 -0.6536 2.2231
C 0.5720 -0.1111 1.8811
C 0.5664 1.3991 1.7304
C 1.8354 1.8891 1.0489
O 1.9767 1.3643 -0.2609
H 1.3609 -0.4621 -2.8772
H 0.6411 -2.0897 -2.7148
H 1.2007 -1.1867 -1.2579
H -2.7512 -1.0081 -1.0106
H -1.7988 -2.4063 -1.5606
H -1.7112 0.3017 0.6994
H -2.5521 -1.0158 1.5875
H 0.9303 -0.5795 0.9661
H 1.2300 -0.4107 2.6939
H -0.2850 1.7146 1.1247
H 0.4629 1.8746 2.7069
H 2.7189 1.5646 1.5998
H 1.8417 2.9821 1.0302
H 1.1369 1.4865 -0.7198

## CS(=O)(=O)COCOCF, C4H9FO4S

Rotational constants (GHz): 2.254, 0.645, 0.599

19
CS(=O)(=O)COCOCF
C -0.2086 1.6305 -2.0270
S 1.0519 0.6286 -1.3081
O 0.7175 -0.7434 -1.5544
O 2.3364 1.1425 -1.6813
C 0.8703 0.9589 0.4451
O -0.4288 0.6469 0.8688
C -0.4811 -0.3256 1.8904
O 0.0584 -1.5510 1.4925
C -0.7521 -2.2611 0.6213
F -1.8002 -2.8221 1.3239
H -1.1635 1.3490 -1.5922
H 0.0208 2.6770 -1.8475
H -0.1913 1.4120 -3.0920
H 1.6385 0.3432 0.9158
H 1.0856 2.0171 0.5956
H -1.5342 -0.4120 2.1484
H 0.1086 -0.0086 2.7493
H -1.1767 -1.6231 -0.1491
H -0.1512 -3.0589 0.2008

## CS(=O)(=O)COCOCc1ccccc1, C10H14O4S

Rotational constants (GHz): 0.856, 0.347, 0.296

29
CS(=O)(=O)COCOCc1ccccc1
C 3.4758 1.5152 -0.2000
S 2.5258 0.8073 -1.5077
O 3.2021 -0.3780 -1.9537
O 2.1781 1.8383 -2.4416
C 1.0128 0.3086 -0.6889
O 1.2712 -0.6173 0.3279
C 1.1747 -1.9698 -0.0873
O -0.1155 -2.3267 -0.4610
C -1.0791 -2.1966 0.5848
C -1.7269 -0.8377 0.5972
C -1.6255 0.0030 1.7013
C -2.2098 1.2663 1.6836
C -2.8946 1.7001 0.5542
C -3.0001 0.8642 -0.5544
C -2.4232 -0.3994 -0.5292
H 4.4313 1.7878 -0.6414
H 3.6092 0.7690 0.5778
H 2.9634 2.3971 0.1736
H 0.3685 -0.0829 -1.4785
H 0.5548 1.1978 -0.2578
H 1.8090 -2.1546 -0.9513
H 1.5083 -2.5373 0.7828
H -0.6110 -2.4038 1.5508
H -1.8239 -2.9666 0.3885
H -1.0739 -0.3258 2.5725
H -2.1260 1.9113 2.5470
H -3.3445 2.6825 0.5366
H -3.5332 1.1965 -1.4339
H -2.4979 -1.0485 -1.3920

## CS(=O)(=O)COCOCc1cccs1, C8H12O4S2

Rotational constants (GHz): 1.518, 0.218, 0.210

26
CS(=O)(=O)COCOCc1cccs1
C -3.2522 2.4805 -0.2353
S -3.4895 0.7333 -0.2937
O -4.5901 0.4389 -1.1640
O -3.4771 0.2409 1.0545
C -2.0079 0.1500 -1.1202
O -0.8509 0.5144 -0.4251
C -0.4308 -0.4530 0.5277
O 0.0177 -1.6200 -0.0827
C 1.1894 -1.4495 -0.8815
C 2.3721 -0.9750 -0.0967
C 3.0198 -1.6232 0.9207
C 4.0911 -0.8664 1.4634
C 4.2373 0.3453 0.8464
S 3.0703 0.5678 -0.3811
H -2.3344 2.6900 0.3057
H -3.2183 2.8695 -1.2488
H -4.1133 2.8775 0.2969
H -2.1341 -0.9305 -1.2171
H -1.9942 0.6079 -2.1077
H 0.3591 0.0433 1.0903
H -1.2575 -0.7425 1.1709
H 1.3831 -2.4364 -1.2943
H 0.9843 -0.7637 -1.7057
H 2.7279 -2.6036 1.2670
H 4.7285 -1.2046 2.2653
H 4.9696 1.1088 1.0450

## CS(=O)(=O)COCOCc1ccncc1, C9H13NO4S

Rotational constants (GHz): 1.627, 0.183, 0.180

28
CS(=O)(=O)COCOCc1ccncc1
C -0.8073 -0.6976 4.6850
S -1.1641 -1.6533 3.2457
O -0.0912 -2.5885 3.0599
O -2.5218 -2.1072 3.3067
C -1.0824 -0.4426 1.9241
O 0.1747 0.1698 1.8585
C 1.0924 -0.5078 1.0140
O 0.7201 -0.4383 -0.3231
C 0.7939 0.8731 -0.8535
C 0.5417 0.8370 -2.3318
C 0.2731 2.0178 -3.0181
C 0.0757 1.9698 -4.3906
N 0.1216 0.8439 -5.1088
C 0.3732 -0.2816 -4.4384
C 0.5899 -0.3408 -3.0653
H -1.6038 0.0243 4.8399
H 0.1545 -0.2118 4.5500
H -0.7683 -1.4059 5.5090
H -1.8376 0.3127 2.1327
H -1.3462 -0.9858 1.0140
H 2.0451 -0.0065 1.1902
H 1.1422 -1.5625 1.2709
H 0.0646 1.5245 -0.3661
H 1.7901 1.2878 -0.6586
H 0.2152 2.9641 -2.4962
H -0.1343 2.8771 -4.9422
H 0.4045 -1.1879 -5.0293
H 0.7845 -1.2840 -2.5789

## C[S@@](=O)COCOCC1CCC1, C8H16O3S

Rotational constants (GHz): 1.262, 0.423, 0.365

28
C[S@@](=O)COCOCC1CCC1
C 0.1480 -3.4148 0.7891
S 1.1720 -2.3560 -0.2369
O 2.3708 -3.1453 -0.6134
C 0.0788 -2.4530 -1.6984
O -1.1757 -1.8741 -1.4679
C -1.2798 -0.5504 -1.9523
O -0.3991 0.3269 -1.3410
C -0.7508 0.6366 0.0047
C 0.3181 1.5161 0.5824
C 0.4715 2.9551 0.0454
C 0.7520 3.4123 1.4943
C 0.0732 2.1139 1.9855
H -0.8512 -2.9881 0.8556
H 0.6096 -3.4648 1.7715
H 0.1253 -4.4031 0.3324
H 0.6285 -1.9619 -2.5035
H -0.0389 -3.5146 -1.9172
H -2.3202 -0.2707 -1.7765
H -1.0420 -0.5279 -3.0164
H -1.7196 1.1510 0.0117
H -0.8477 -0.2834 0.5893
H 1.2741 0.9917 0.5488
H 1.2301 3.1379 -0.7107
H -0.4870 3.3351 -0.3107
H 1.8186 3.4029 1.7117
H 0.3311 4.3599 1.8211
H 0.5024 1.5982 2.8412
H -0.9923 2.2707 2.1602